## Bond strengths (calculated, isolated molecules, 298.15 K, machine-learned potential, ±1.9 kJ/mol)

### NCCSc1cnns1

bond	radicals formed	bond dissociation enthalpy (kJ/mol)
C-N	amino radical ([NH2]) + [CH2]CSc1cnns1	359
C-C	[CH2]N + [CH2]Sc1cnns1	324
C-S	[CH2]CN + [S]c1cnns1	288
C-S	NCC[S] + [c]1cnns1	386
N-H	[NH]CCSc1cnns1 + hydrogen atom ([H])	422
C-H	N[CH]CSc1cnns1 + hydrogen atom ([H])	371
C-H	NC[CH]Sc1cnns1 + hydrogen atom ([H])	401
C-H	NCCSc1[c]nns1 + hydrogen atom ([H])	490

### COCS(=O)(=O)NCF

bond	radicals formed	bond dissociation enthalpy (kJ/mol)
C-O	methyl radical ([CH3]) + [O]CS(=O)(=O)NCF	359
C-O	methoxy radical (C[O]) + [CH2]S(=O)(=O)NCF	360
C-S	[CH2]OC + O=[S](=O)NCF	296
N-S	COC[S](=O)=O + [NH]CF	310
C-N	COCS([NH])(=O)=O + [CH2]F	405
C-F	[CH2]NS(=O)(=O)COC + fluorine atom ([F])	470
C-H	[CH2]OCS(=O)(=O)NCF + hydrogen atom ([H])	412
C-H	CO[CH]S(=O)(=O)NCF + hydrogen atom ([H])	401
N-H	COCS(=O)(=O)[N]CF + hydrogen atom ([H])	447
C-H	COCS(=O)(=O)N[CH]F + hydrogen atom ([H])	421

### C=C=CCC(C)C

bond	radicals formed	bond dissociation enthalpy (kJ/mol)
C-C	[CH]=C=C + [CH2]C(C)C	334
C-C	[CH2]C=C=C + isopropyl radical (C[CH]C)	315
C-C	C=C=CC[CH]C + methyl radical ([CH3])	372
C-H	[CH]=C=CCC(C)C + hydrogen atom ([H])	376
C-H	C=C=[C]CC(C)C + hydrogen atom ([H])	366
C-H	C=C=C[CH]C(C)C + hydrogen atom ([H])	364
C-H	C=C=CC[C](C)C + hydrogen atom ([H])	407
C-H	[CH2]C(C)CC=C=C + hydrogen atom ([H])	426

### O=CC(O)C(O)[SiH3]

bond	radicals formed	bond dissociation enthalpy (kJ/mol)
C-C	formyl radical ([CH]=O) + O[CH]C(O)[SiH3]	336
C-O	O=C[CH]C(O)[SiH3] + hydroxyl radical ([OH])	365
C-C	O=C[CH]O + O[CH][SiH3]	262
C-O	O=CC(O)[CH][SiH3] + hydroxyl radical ([OH])	370
C-Si	O=CC(O)[CH]O + [SiH3]	320
C-H	O=[C]C(O)C(O)[SiH3] + hydrogen atom ([H])	384
C-H	O=C[C](O)C(O)[SiH3] + hydrogen atom ([H])	331
O-H	[O]C(C=O)C(O)[SiH3] + hydrogen atom ([H])	454
C-H	O=CC(O)[C](O)[SiH3] + hydrogen atom ([H])	367
O-H	[O]C([SiH3])C(O)C=O + hydrogen atom ([H])	409
Si-H	O=CC(O)C(O)[SiH2] + hydrogen atom ([H])	389